**Geometry (calculated, isolated molecules, Å, at the energy minimum)**

26
C13H9N3O
C 1.381 -0.418 2.036
H 2.151 -0.410 -0.169
C -0.635 0.292 -1.980
C -2.019 -0.533 0.312
N 1.382 0.682 -3.249
H 1.316 1.469 2.987
C 0.107 -0.054 -0.834
C 2.082 0.295 -2.164
C 0.067 0.664 -3.144
C -2.735 -0.202 -0.885
O 2.093 -1.336 2.372
C 1.809 1.023 2.121
N -2.224 -1.251 2.493
H -2.595 0.493 -2.885
C -0.896 -1.101 2.634
C -0.048 -0.661 1.634
C -2.067 0.225 -1.980
H 2.885 1.082 2.248
C -0.613 -0.409 0.375
H -0.496 0.950 -4.025
C 1.507 -0.075 -0.968
H -3.810 -0.302 -0.860
H -0.510 -1.343 3.614
H 3.157 0.279 -2.278
H 1.492 1.584 1.243
N -2.784 -0.941 1.352
SMILES: CC(=O)c1cnnc2ccc3cnccc3c12

23
C7H9N3O3S
O 0.764 -0.880 -3.000
C -1.066 -1.050 -0.977
O -1.414 0.530 1.492
C -0.654 1.001 0.403
C 1.734 1.297 -0.130
H -1.089 1.973 2.933
H 1.799 -1.272 0.709
N 2.445 1.907 -0.809
C 0.785 0.512 0.680
N 1.276 -1.179 -1.935
N 0.878 -0.924 0.485
S 1.022 0.915 2.435
H -1.096 0.265 3.476
H -1.386 -1.413 -1.949
H 0.440 -2.566 -0.648
C 0.359 -1.482 -0.715
H -0.633 2.096 0.394
C -0.810 0.949 2.684
O 2.471 -1.308 -1.731
H -1.677 -1.523 -0.209
H -0.678 0.937 -1.720
C -1.212 0.462 -0.895
H -2.259 0.751 -0.972
SMILES: N#C[C@]12N[C@H]([N+](=O)[O-])CC[C@H]1OCS2

23
C7H9N3O3S
O -2.049 -1.309 2.233
N 0.320 -1.203 0.881
H 1.473 1.268 1.559
H 2.171 -0.643 -2.945
S 0.699 -2.102 -1.693
C -0.003 -0.920 -0.503
O -2.170 0.857 2.243
C 0.143 1.540 -0.112
C -0.049 -0.161 1.793
N -2.588 -0.687 -0.964
H 1.759 0.230 -0.623
H 0.643 2.466 -0.386
C -1.453 -0.806 -0.769
C 0.707 0.384 -0.893
H 0.612 -0.858 -3.806
H -0.054 -2.090 1.191
C 0.400 1.227 1.366
H -0.082 1.960 2.005
H 0.362 -0.407 2.771
N -1.575 -0.194 2.098
O 0.569 0.487 -2.285
H -0.922 1.654 -0.315
C 1.087 -0.695 -2.845
SMILES: N#C[C@]12N[C@H]([N+](=O)[O-])CC[C@@H]1OCS2

23
C7H9N3O3S
C 2.064 -0.583 0.445
C -0.214 -0.011 1.291
O -1.470 1.593 -2.649
H -1.704 0.948 0.124
C -0.748 1.217 0.570
C 0.390 0.584 -1.569
H -1.651 -2.711 2.264
N 3.178 -0.269 0.475
H -0.923 2.018 1.284
H -0.125 2.572 -0.997
N -0.624 0.720 -2.698
S 0.351 -2.610 0.897
H 1.205 1.874 -0.089
H 0.425 0.254 2.141
O -0.500 -0.104 -3.591
C 0.224 1.664 -0.514
C 0.626 -0.907 0.331
H 1.350 0.667 -2.084
H 0.436 -1.465 -1.644
O -1.305 -0.787 1.730
H -0.292 -1.919 3.126
N 0.131 -0.731 -1.021
C -0.824 -2.014 2.178
SMILES: N#C[C@]12N[C@@H]([N+](=O)[O-])CC[C@H]1OCS2

23
C7H9N3O3S
H 1.401 0.110 -2.380
H -0.352 0.063 -2.270
N -0.413 -1.314 0.107
H 0.396 2.195 -1.328
H -0.365 -2.217 0.563
C 0.639 -1.226 -0.896
C -0.278 -0.218 1.047
H -1.470 0.943 -0.239
O 0.201 -3.482 -1.240
O 0.640 -2.280 -2.991
O -0.605 2.094 1.236
H 1.545 1.400 -0.252
S -1.561 -0.134 2.325
C 0.581 1.291 -0.753
C 0.568 0.070 -1.684
N 2.120 -0.251 2.140
H 1.642 -1.369 -0.473
C -0.507 1.084 0.267
C -1.628 1.715 2.122
H -2.610 1.965 1.721
N 0.464 -2.428 -1.796
H -1.458 2.200 3.077
C 1.051 -0.211 1.698
SMILES: N#C[C@]12N[C@@H]([N+](=O)[O-])CC[C@@H]1OCS2

27
C11H14ClN
H 1.337 2.885 -1.413
H -1.929 -1.580 -0.177
H 0.841 -0.254 -2.061
C 0.322 -3.614 1.332
C 0.482 1.116 -0.452
C -0.465 1.368 0.723
H -0.374 4.366 -0.584
H -1.823 -3.540 1.316
C -0.909 -3.089 0.957
C 1.428 -1.924 0.018
H -0.858 -0.052 -1.657
H -1.486 1.048 0.473
C -0.596 3.304 -0.522
H -1.633 3.139 -0.837
C 1.492 -3.029 0.858
H -0.019 2.197 -2.300
H 0.370 -4.474 1.985
C -0.967 -1.982 0.115
C 0.366 2.408 -1.303
N -0.393 2.826 0.850
H 1.497 1.029 -0.065
H -0.163 0.889 1.651
Cl -1.655 3.411 1.891
C 0.198 -1.385 -0.363
H 2.342 -1.475 -0.350
H 2.453 -3.434 1.142
C 0.142 -0.155 -1.227
SMILES: ClN1CC[C@H](Cc2ccccc2)C1